**Bond dissociation enthalpies, calculated (gas phase, 298.15 K, from a machine-learned potential, ±2 kJ/mol)**

O=CCC(CC1CC1)c1cccs1

bond: radicals formed; bond dissociation enthalpy (kJ/mol)
C-H: O=CCC(CC1CC1)c1cc[c]s1 + [H] (hydrogen atom); 492.4
C-H: O=CCC(CC1CC1)c1[c]ccs1 + [H] (hydrogen atom); 480.6
C-H: O=CCC(CC1CC1)c1c[c]cs1 + [H] (hydrogen atom); 479.8
C-H: O=CCC(CC1[CH]C1)c1cccs1 + [H] (hydrogen atom); 456.3
C-C: O=CC[CH]CC1CC1 + [c]1cccs1; 448.3
C-H: O=CCC(C[C]1CC1)c1cccs1 + [H] (hydrogen atom); 447.1
C-C: [CH2]C(CC=O)c1cccs1 + [CH]1CC1; 415.1
C-H: O=CCC([CH]C1CC1)c1cccs1 + [H] (hydrogen atom); 410.0
C-H: O=C[CH]C(CC1CC1)c1cccs1 + [H] (hydrogen atom); 378.9
C-H: O=[C]CC(CC1CC1)c1cccs1 + [H] (hydrogen atom); 370.8
C-H: O=CC[C](CC1CC1)c1cccs1 + [H] (hydrogen atom); 349.7
C-C: [CH]=O (formyl radical) + [CH2]C(CC1CC1)c1cccs1; 349.6
C-C: O=CC[CH]c1cccs1 + [CH2]C1CC1; 298.8
C-C: [CH2]C=O + [CH](CC1CC1)c1cccs1; 285.7

O=CCC(CC1CCC1)c1ccco1

C-H: O=CCC(CC1CCC1)c1c[c]co1 + [H] (hydrogen atom); 501.1
C-H: O=CCC(CC1CCC1)c1[c]cco1 + [H] (hydrogen atom); 500.6
C-H: O=CCC(CC1CCC1)c1cc[c]o1 + [H] (hydrogen atom); 498.8
C-C: O=CC[CH]CC1CCC1 + [c]1ccco1; 466.2
C-H: O=CCC(CC1C[CH]C1)c1ccco1 + [H] (hydrogen atom); 420.7
C-H: O=CCC(CC1[CH]CC1)c1ccco1 + [H] (hydrogen atom); 419.1
C-H: O=CCC([CH]C1CCC1)c1ccco1 + [H] (hydrogen atom); 414.4
C-H: O=CCC(C[C]1CCC1)c1ccco1 + [H] (hydrogen atom); 410.1
C-C: [CH2]C(CC=O)c1ccco1 + [CH]1CCC1; 383.3
C-H: O=C[CH]C(CC1CCC1)c1ccco1 + [H] (hydrogen atom); 381.7
C-H: O=[C]CC(CC1CCC1)c1ccco1 + [H] (hydrogen atom); 371.6
C-C: [CH]=O (formyl radical) + [CH2]C(CC1CCC1)c1ccco1; 352.9
C-H: O=CC[C](CC1CCC1)c1ccco1 + [H] (hydrogen atom); 347.0
C-C: O=CC[CH]c1ccco1 + [CH2]C1CCC1; 306.2
C-C: [CH2]C=O + [CH](CC1CCC1)c1ccco1; 283.1

O=CCC(CC1CCC1)c1ccncc1

C-H: O=CCC(CC1CCC1)c1[c]cncc1 + [H] (hydrogen atom); 474.1
C-H: O=CCC(CC1CCC1)c1c[c]ncc1 + [H] (hydrogen atom); 448.4
C-C: O=CC[CH]CC1CCC1 + [c]1ccncc1; 427.4
C-H: O=CCC(CC1[CH]CC1)c1ccncc1 + [H] (hydrogen atom); 420.1
C-H: O=CCC(CC1C[CH]C1)c1ccncc1 + [H] (hydrogen atom); 418.6
C-H: O=CCC([CH]C1CCC1)c1ccncc1 + [H] (hydrogen atom); 412.6
C-H: O=CCC(C[C]1CCC1)c1ccncc1 + [H] (hydrogen atom); 412.1
C-C: [CH2]C(CC=O)c1ccncc1 + [CH]1CCC1; 382.7
C-H: O=C[CH]C(CC1CCC1)c1ccncc1 + [H] (hydrogen atom); 380.1
C-H: O=[C]CC(CC1CCC1)c1ccncc1 + [H] (hydrogen atom); 373.6
C-H: O=CC[C](CC1CCC1)c1ccncc1 + [H] (hydrogen atom); 369.3
C-C: [CH]=O (formyl radical) + [CH2]C(CC1CCC1)c1ccncc1; 350.3
C-C: O=CC[CH]c1ccncc1 + [CH2]C1CCC1; 324.0
C-C: [CH2]C=O + [CH](CC1CCC1)c1ccncc1; 302.6